**Bond dissociation enthalpies of CC#CC=[N+]=[N-] (computed, isolated molecules, 298.15 K, ±1.8 kJ/mol)**

{"bond": "C-H", "radicals_formed": "[CH2]C#CC=[N+]=[N-] + hydrogen atom, [H]", "bond_dissociation_enthalpy_kj_per_mol": 361.9}
{"bond": "C-H", "radicals_formed": "CC#C[C]=[N+]=[N-] + hydrogen atom, [H]", "bond_dissociation_enthalpy_kj_per_mol": 384.4}
{"bond": "C-C", "radicals_formed": "methyl radical, [CH3] + [C]#CC=[N+]=[N-]", "bond_dissociation_enthalpy_kj_per_mol": 463.5}
{"bond": "C-C", "radicals_formed": "[C]#CC + [CH]=[N+]=[N-]", "bond_dissociation_enthalpy_kj_per_mol": 514.7}